Calculated positions (Å), displacements from the relaxed shape (Å), forces (eV/Å, ±0.009) and work on the way back, half of force times distance (eV), a distorted molecule. Atoms in the order of the SMILES, hydrogens last

CO/C(CP(C)C)=N\CCCl

atom  x (Å)  y (Å)  z (Å)  dx (Å)  dy (Å)  dz (Å)  Fx (eV/Å)  Fy (eV/Å)  Fz (eV/Å)  work (eV)
C1    -2.49  -0.06  1.14   0.13    -0.04   -0.09   -7.78      3.25       2.22       0.67
O2    -1.30  -0.66  1.48   0.03    -0.08   0.03    1.65       2.45       -3.11      0.12
C3    -0.18  0.09   0.72   0.05    0.05    -0.20   2.63       -2.53      4.32       0.43
C4    -0.53  1.36   -0.12  -0.13   0.14    -0.15   4.87       -7.24      -1.34      0.72
P5    -0.89  0.79   -1.78  -0.06   0.09    -0.07   -0.27      -4.29      -0.08      0.18
C6    0.80   0.10   -2.21  0.00    0.04    0.02    -1.41      -3.36      0.13       0.07
C7    -0.72  2.25   -2.58  0.06    -0.11   -0.10   -0.25      7.53       4.55       0.65
N8    1.10   -0.30  1.09   0.17    0.13    -0.05   -4.98      -0.67      -1.08      0.44
C9    1.18   -1.69  1.93   0.14    -0.06   -0.01   -2.81      1.62       0.12       0.25
C10   2.59   -2.19  1.82   0.19    0.07    0.10    -3.90      -0.52      -3.10      0.54
Cl11  2.69   -2.91  0.19   0.15    0.00    0.13    0.66       -0.02      -0.72      0.00
H12   -3.52  -0.59  1.76   -0.21   0.13    0.07    3.34       0.74       -2.07      0.38
H13   -2.89  1.15   1.70   -0.18   0.20    -0.02   2.12       -2.85      -0.89      0.47
H14   -2.94  0.31   0.09   -0.10   0.25    -0.08   2.02       -1.99      1.79       0.42
H15   0.42   1.74   -0.10  -0.12   -0.02   -0.12   2.28       1.63       -0.29      0.14
H16   -1.14  1.93   0.32   0.05    0.04    -0.06   -5.19      4.38       3.34       0.14
H17   1.08   -0.87  -1.67  0.03    -0.04   -0.02   -0.72      1.36       -0.37      0.03
H18   1.49   0.81   -1.89  -0.10   0.01    0.19    1.61       1.34       -0.06      0.08
H19   0.84   -0.25  -3.28  0.09    -0.04   0.00    0.03       1.00       0.65       0.02
H20   -1.72  3.02   -2.09  -0.09   0.07    0.06    2.83       -2.10      -1.26      0.24
H21   -0.93  2.34   -3.54  -0.08   0.09    0.03    -0.48      -0.04      -4.18      0.05
H22   0.24   2.90   -2.26  0.10    0.01    -0.02   -1.97      -1.46      -0.90      0.10
H23   0.33   -2.49  1.59   0.08    -0.14   -0.12   2.16       2.15       0.97       0.12
H24   1.09   -1.37  3.03   0.13    0.01    0.03    -0.46      -0.51      -1.58      0.06
H25   2.61   -3.03  2.39   0.05    0.07    0.00    1.27       -1.60      2.34       0.02
H26   3.10   -1.31  1.86   -0.09   0.22    0.03    2.75       1.74       0.62       -0.08

Sum of the work: 6.25 eV. Energy above the relaxed shape: 6.95 eV